Enthalpies of homolysis, computed (gas phase, 298.15 K, some bonds left out, machine-learned potential, ±1.9 kJ/mol)

C=CC=CCCOC

bond	radicals formed	enthalpy of homolysis (kJ/mol)
C-C	[CH2]C=CC=C + [CH2]OC	280
C-H	C=CC=C[CH]COC + [H] (hydrogen atom)	343
C-O	C=CC=CCC[O] + [CH3] (methyl radical)	351
C-O	[CH2]CC=CC=C + C[O] (methoxy radical)	361
C-H	C=CC=CC[CH]OC + [H] (hydrogen atom)	398
C-H	[CH2]OCCC=CC=C + [H] (hydrogen atom)	403
C-H	C=[C]C=CCCOC + [H] (hydrogen atom)	423
C-H	C=C[C]=CCCOC + [H] (hydrogen atom)	428
C-C	[CH]=CC=C + [CH2]COC	429
C-H	C=CC=[C]CCOC + [H] (hydrogen atom)	457
C-H	[CH]=CC=CCCOC + [H] (hydrogen atom)	467
C-C	[CH]=C (vinyl radical) + [CH]=CCCOC	488

CN=NCC=O

bond	radicals formed	enthalpy of homolysis (kJ/mol)
C-N	CN=[N] + [CH2]C=O	186
C-N	[CH3] (methyl radical) + [N]=NCC=O	229
C-C	[CH2]N=NC + [CH]=O (formyl radical)	289
C-H	CN=N[CH]C=O + [H] (hydrogen atom)	343
C-H	[CH2]N=NCC=O + [H] (hydrogen atom)	371
C-H	CN=NC[C]=O + [H] (hydrogen atom)	373

NC(=O)c1nc(O)cs1

bond	radicals formed	enthalpy of homolysis (kJ/mol)
O-H	NC(=O)c1nc([O])cs1 + [H] (hydrogen atom)	357
C-N	[NH2] (amino radical) + O=[C]c1nc(O)cs1	431
C-C	N[C]=O + Oc1cs[c]n1	434
C-O	NC(=O)c1n[c]cs1 + [OH] (hydroxyl radical)	482
N-H	[NH]C(=O)c1nc(O)cs1 + [H] (hydrogen atom)	486
C-H	NC(=O)c1nc(O)[c]s1 + [H] (hydrogen atom)	504

CC(=O)NCN=CCS

bond	radicals formed	enthalpy of homolysis (kJ/mol)
C-S	[CH2]C=NCNC(C)=O + [SH] (sulfanyl radical)	269
C-N	[CH2]NC(C)=O + [N]=CCS	299
C-H	CC(=O)N[CH]N=CCS + [H] (hydrogen atom)	332
C-H	CC(=O)NCN=C[CH]S + [H] (hydrogen atom)	355
C-N	CC([NH])=O + [CH2]N=CCS	357
C-C	[CH]=NCNC(C)=O + [CH2]S	362
S-H	CC(=O)NCN=CC[S] + [H] (hydrogen atom)	367
C-C	[CH3] (methyl radical) + O=[C]NCN=CCS	372
C-N	C[C]=O (acetyl radical) + [NH]CN=CCS	404
C-H	[CH2]C(=O)NCN=CCS + [H] (hydrogen atom)	417
C-H	CC(=O)NCN=[C]CS + [H] (hydrogen atom)	419
N-H	CC(=O)[N]CN=CCS + [H] (hydrogen atom)	456

NC(=O)CCCON=O

bond	radicals formed	enthalpy of homolysis (kJ/mol)
N-O	NC(=O)CCC[O] + [N]=O	173
C-O	[CH2]CCC(N)=O + [O]N=O	258
C-C	[CH2]C(N)=O + [CH2]CON=O	370
C-C	N[C]=O + [CH2]CCON=O	371
C-C	[CH2]CC(N)=O + [CH2]ON=O	373
C-H	NC(=O)[CH]CCON=O + [H] (hydrogen atom)	399
C-H	NC(=O)CC[CH]ON=O + [H] (hydrogen atom)	407
C-N	[NH2] (amino radical) + O=[C]CCCON=O	417
C-H	NC(=O)C[CH]CON=O + [H] (hydrogen atom)	424
N-H	[NH]C(=O)CCCON=O + [H] (hydrogen atom)	471

Cc1nnon1

bond	radicals formed	enthalpy of homolysis (kJ/mol)
C-H	[CH2]c1nnon1 + [H] (hydrogen atom)	394
C-C	[CH3] (methyl radical) + [c]1nnon1	493

CS(=O)(=O)C1CC1=O

bond	radicals formed	enthalpy of homolysis (kJ/mol)
C-S	[CH3] (methyl radical) + O=C1CC1[S](=O)=O	308
C-H	[CH2]S(=O)(=O)C1CC1=O + [H] (hydrogen atom)	437